# Electron affinities of radicals, computed (isolated molecules, 298.15 K, ±0.02 eV)

radical: anion; electron affinity (eV)
[NH]C=CC=CC=CCl: [NH-]C=CC=CC=CCl; 1.855